**Calculated enthalpies of isomers (isolated molecules, 298.15 K)**

C7H10O4 (±0.9 kJ/mol):

| isomer | relative enthalpy (kJ/mol) |
| --- | --- |
| CC#C[C@@H](O)[C@H](O)CC(=O)O | 1.5 |
| CC#C[C@@H](O)[C@@H](O)CC(=O)O | 0.0 |

C7H14ClN (±0.8 kJ/mol):

| isomer | relative enthalpy (kJ/mol) |
| --- | --- |
| CC(C)(C)[N@@]1C[C@H]1CCl | 24.5 |
| CC(C)(C)[N@@]1C[C@@H]1CCl | 0.0 |

C11H12N2 (±2 kJ/mol):

| isomer | relative enthalpy (kJ/mol) |
| --- | --- |
| CC/C(=N\C)c1ccc(C#N)cc1 | 128.5 |
| N#C[C@@H]1CCN(c2ccccc2)C1 | 112.2 |
| Cc1ccc(-c2ccc(N)[nH]2)cc1 | 58.1 |
| NCc1ccc2cccc(N)c2c1 | 32.1 |
| C=Cc1cc2cccc(CN)c2[nH]1 | 81.9 |
| c1nc2ccc3c(c2[nH]1)CCCC3 | 0.0 |

C11H13NO (±1 kJ/mol):

| isomer | relative enthalpy (kJ/mol) |
| --- | --- |
| C=CCN/C=C\Oc1ccccc1 | 0.0 |
| C=CCN/C=C/Oc1ccccc1 | 11.3 |

C7H7N3O2 (±2 kJ/mol):

| isomer | relative enthalpy (kJ/mol) |
| --- | --- |
| Nc1nc2cocc2nc1CO | 0.0 |
| C#CC(=O)n1cnnc1COC | 217.0 |
| CC(=O)c1noc(C#CCN)n1 | 212.4 |
| CC(=O)c1ccnc(/C=N\O)n1 | 77.4 |

C10H15BO (±2 kJ/mol):

| isomer | relative enthalpy (kJ/mol) |
| --- | --- |
| COc1ccc(CB(C)C)cc1 | 0.0 |
| OCCCBCc1ccccc1 | 27.6 |
| CC(C)BCOc1ccccc1 | 67.6 |
| COCCBCc1ccccc1 | 69.0 |